Bonds broken and formed (calculated, isolated molecules, 298.15 K, bond dissociation enthalpies in kcal/mol, machine-learned potential, ±0.5 kcal/mol)

COC(=O)CC(C)C(=O)O + water (O) -> methanol (CO) + COC(=O)CCC(=O)O: ΔH 15.6 kcal/mol
  broken: C-C in COC(=O)CC(C)C(=O)O 84.4, O-H in water (O) 118.6
  formed: C-O in methanol (CO) 91.8, C-H in COC(=O)CCC(=O)O 95.6